## Tautomeric equilibria, computed (gas phase, 298.15 K, ±0.4 kcal/mol)

| tautomer A | tautomer B | ΔH (A to B) (kcal/mol) | ΔG (A to B) (kcal/mol) | B at equilibrium (%) |
| --- | --- | --- | --- | --- |
| CC(=O)OCC(C)(C)F | C=C(O)OCC(C)(C)F | 25.7 | 26.0 | <1 |
| CC(=O)OCC(C)(C)O | C=C(O)OCC(C)(C)O | 26.0 | 26.0 | <1 |